## Vibrations, calculated (gas phase, harmonic)

### OCC/C(Cc1ccccc1)=N\O, C10H13NO2

Harmonic vibrations (cm^-1): 24, 29, 39, 74, 134, 194, 218, 274, 304, 321, 370, 381, 411, 425, 453, 473, 571, 607, 631, 680, 713, 749, 792, 828, 862, 884, 908, 936, 969, 990, 1000, 1007, 1019, 1050, 1062, 1102, 1120, 1172, 1184, 1200, 1201, 1224, 1272, 1285, 1310, 1341, 1357, 1366, 1378, 1403, 1460, 1476, 1488, 1491, 1533, 1535, 1633, 1653, 1710, 3021, 3044, 3052, 3062, 3103, 3116, 3171, 3174, 3187, 3197, 3208, 3786, 3846
Zero-point energy: 570 kJ/mol
Entropy at 298.15 K (vibrations below 60 cm^-1 counted as 60): 466.7 J/(mol K)
Rotational constants (GHz): 1.682, 0.419, 0.371

### O=C(O)C[C@H]1CC[C@@H]1c1cccs1, C10H12O2S

Harmonic vibrations (cm^-1): 30, 45, 56, 68, 111, 151, 190, 248, 340, 354, 388, 430, 517, 534, 584, 602, 608, 642, 688, 707, 737, 761, 827, 850, 856, 883, 891, 911, 916, 945, 960, 1030, 1062, 1084, 1097, 1106, 1126, 1158, 1220, 1228, 1232, 1250, 1256, 1264, 1272, 1291, 1308, 1345, 1386, 1391, 1412, 1482, 1483, 1489, 1509, 1578, 1812, 3047, 3058, 3061, 3063, 3072, 3121, 3126, 3133, 3209, 3224, 3254, 3773
Zero-point energy: 531 kJ/mol
Entropy at 298.15 K (vibrations below 60 cm^-1 counted as 60): 465.1 J/(mol K)
Rotational constants (GHz): 0.926, 0.633, 0.448